**Computed geometry and vibrations of C[S@@](=O)CC(=O)C(=O)COC(F)(F)F, C6H7F3O4S (gas phase, Å, at the energy minimum)**

21
C6H7F3O4S
H 3.203 -0.101 0.660
C 2.616 -1.109 -1.799
H 3.664 -1.280 -1.558
F -3.894 0.249 -0.656
S 2.202 0.597 -1.436
C 1.054 -0.225 0.813
O -2.520 0.931 0.957
C -1.476 0.030 0.626
H 1.968 -1.776 -1.234
F -4.619 1.412 1.006
F -4.054 -0.649 1.285
O -0.038 1.795 1.415
O 0.749 0.744 -1.714
O 0.967 -1.419 0.987
H -1.453 -0.176 -0.446
C -3.748 0.490 0.651
C 2.318 0.468 0.386
C -0.169 0.677 0.988
H 2.453 -1.231 -2.867
H 2.351 1.485 0.769
H -1.576 -0.912 1.168

Frequencies (harmonic, cm-1): 17, 30, 54, 70, 81, 100, 139, 151, 199, 226, 232, 259, 300, 351, 361, 435, 444, 452, 538, 560, 617, 626, 652, 674, 699, 752, 828, 878, 920, 956, 974, 1007, 1024, 1091, 1124, 1147, 1194, 1212, 1272, 1273, 1291, 1328, 1342, 1435, 1448, 1459, 1470, 1492, 1759, 1796, 3044, 3055, 3092, 3111, 3152, 3160, 3171
Zero-point energy: 86.5 kcal/mol
Entropy at 298.15 K (vibrations below 60 cm^-1 counted as 60): 515.9 J/(mol K)
Rotational constants (GHz): 1.287, 0.274, 0.267